Calculated electron affinities of radicals (isolated molecules, 298.15 K, ±2 kJ/mol)

radical: anion; electron affinity (kJ/mol)
N#C[CH]C1CC1=O: N#C[CH-]C1CC1=O; 178
COc1ccc([C]2CC2=O)cc1: COc1ccc([C-]2CC2=O)cc1; 199
N#Cc1ccc([C]2CC2=O)cc1: N#Cc1ccc([C-]2CC2=O)cc1; 273